## Conformers of C/C=C\c1cccc(-c2ccc([N+](=O)[O-])cc2)c1 (computed, isolated molecules, atoms numbered as in the SMILES, hydrogens last, from a machine-learned potential, ±0.004 eV)

conformer: shape | energy above the lowest (eV)
1: C2-C3-C4-C5 -144°; C7-C8-C9-C10 -38°; C11-C12-N13-O14 -179° | 0.000
2: C2-C3-C4-C5 -142°; C7-C8-C9-C10 -140°; C11-C12-N13-O14 0° | 0.004
3: C2-C3-C4-C5 -41°; C7-C8-C9-C10 -38°; C11-C12-N13-O14 -178° | 0.008
4: C2-C3-C4-C5 39°; C7-C8-C9-C10 142°; C11-C12-N13-O14 -179° | 0.009